Relaxed molecules, computed positions (Å). Atoms in the order of the SMILES, hydrogens last

## C=C[C@@H]1O[C@H]1S

Angles: C1–C2–C3 123°, C2–C3–O4 117°, C2–C3–C5 122°, O4–C3–C5 58°, C3–O4–C5 62°, C3–C5–O4 60°, C3–C5–S6 125°, O4–C5–S6 119°

atom,x (Å),y (Å),z (Å)
C1,-0.371,1.058,-1.768
C2,-0.543,1.098,-0.448
C3,0.227,0.257,0.493
O4,1.210,-0.619,-0.077
C5,0.072,-1.201,0.536
S6,0.290,-2.200,1.991
H7,0.369,0.402,-2.205
H8,-0.959,1.680,-2.424
H9,-1.271,1.765,-0.002
H10,0.548,0.736,1.414
H11,-0.632,-1.659,-0.150
H12,1.058,-1.318,2.640

## C=C[C@@H](CCO)S/C=C/F

Angles: C1–C2–C3 125°, C2–C3–C4 115°, C2–C3–S7 108°, C4–C3–S7 113°, C3–C4–C5 115°, C4–C5–O6 114°, C3–S7–C8 101°, S7–C8–C9 120°, C8–C9–F10 121°

C3 [C@@H]: H14, C4, S7 clockwise seen from C2
C8=C9 E: S7 and F10 on opposite sides

atom,x (Å),y (Å),z (Å)
C1,-0.454,-1.512,-2.113
C2,0.709,-1.179,-1.554
C3,0.939,0.006,-0.666
C4,-0.192,1.024,-0.640
C5,0.132,2.323,0.087
O6,0.080,2.226,1.499
S7,1.405,-0.613,1.007
C8,-0.039,-1.512,1.433
C9,-0.880,-1.026,2.340
F10,-1.943,-1.733,2.739
H11,-1.346,-0.919,-1.981
H12,-0.533,-2.396,-2.728
H13,1.575,-1.813,-1.703
H14,1.863,0.503,-0.977
H15,-1.088,0.584,-0.200
H16,-0.430,1.269,-1.680
H17,1.112,2.693,-0.238
H18,-0.605,3.077,-0.181
H19,0.708,1.541,1.755
H20,-0.212,-2.479,0.981
H21,-0.804,-0.062,2.821